# Electron affinities of radicals (computed, gas phase, 298.15 K, machine-learned potential, ±2 kJ/mol)

radical: anion; electron affinity (kJ/mol)
- c1cnc2c(c1)[N]CC2: c1cnc2c(c1)[N-]CC2; 154.2